Computed deprotonation enthalpies (isolated molecules, 298.15 K, from a machine-learned potential, ±2 kJ/mol)

CC(C)(C)C([Si](C)(C)c1ncn[nH]1)S(N)(=O)=O

| ion formed | atom | deprotonation enthalpy (kJ/mol) |
| --- | --- | --- |
| CC(C)(C)C([Si](C)(C)c1ncn[n-]1)S(N)(=O)=O | N | 1384 |
| CC(C)(C)C([Si](C)(C)c1ncn[nH]1)S([NH-])(=O)=O | N | 1386 |
| CC(C)(C)[C-]([Si](C)(C)c1ncn[nH]1)S(N)(=O)=O | C | 1434 |

CC(=O)NCC(C)NC(C)=O

| ion formed | atom | deprotonation enthalpy (kJ/mol) |
| --- | --- | --- |
| CC(=O)[N-]C(C)CNC(C)=O | N | 1450 |
| CC(=O)[N-]CC(C)NC(C)=O | N | 1452 |
| [CH2-]C(=O)NCC(C)NC(C)=O | C | 1517 |
| [CH2-]C(=O)NC(C)CNC(C)=O | C | 1525 |

Nc1ccc2nc([N+](=O)[O-])[nH]c2c1

| ion formed | atom | deprotonation enthalpy (kJ/mol) |
| --- | --- | --- |
| Nc1ccc2nc([N+](=O)[O-])[n-]c2c1 | N | 1371 |
| [NH-]c1ccc2nc([N+](=O)[O-])[nH]c2c1 | N | 1443 |

NC(=O)C1CCC([N+](=O)[O-])CC1

| ion formed | atom | deprotonation enthalpy (kJ/mol) |
| --- | --- | --- |
| [NH-]C(=O)C1CCC([N+](=O)[O-])CC1 | N | 1468 |
| NC(=O)C1CC[C-]([N+](=O)[O-])CC1 | C | 1479 |
| NC(=O)[C-]1CCC([N+](=O)[O-])CC1 | C | 1527 |

COC(=O)c1cccc(S(C)(=O)=O)c1NC(C)=O

| ion formed | atom | deprotonation enthalpy (kJ/mol) |
| --- | --- | --- |
| COC(=O)c1cccc(S(C)(=O)=O)c1[N-]C(C)=O | N | 1406 |
| [CH2-]S(=O)(=O)c1cccc(C(=O)OC)c1NC(C)=O | C | 1472 |
| [CH2-]C(=O)Nc1c(C(=O)OC)cccc1S(C)(=O)=O | C | 1482 |

COC(=O)CCCCC(=O)O

| ion formed | atom | deprotonation enthalpy (kJ/mol) |
| --- | --- | --- |
| COC(=O)CCCCC(=O)[O-] | O | 1430 |
| COC(=O)CCC[CH-]C(=O)O | C | 1532 |
| COC(=O)[CH-]CCCC(=O)O | C | 1538 |

CC(=O)COC(=O)OCc1ccccc1

| ion formed | atom | deprotonation enthalpy (kJ/mol) |
| --- | --- | --- |
| CC(=O)[CH-]OC(=O)OCc1ccccc1 | C | 1485 |
| [CH2-]C(=O)COC(=O)OCc1ccccc1 | C | 1490 |

NCc1cccc(C(=O)CF)c1

| ion formed | atom | deprotonation enthalpy (kJ/mol) |
| --- | --- | --- |
| NCc1cccc(C(=O)[CH-]F)c1 | C | 1488 |
| [NH-]Cc1cccc(C(=O)CF)c1 | N | 1594 |